Dissociation curves (calculated, isolated molecules, molecules kept rigid in the shapes that they have in contact, zero with the same shapes far apart, machine-learned potential, ±0.1 kcal/mol)

C#CSC and chlorobenzene, Clc1ccccc1, S···C

distance (Å)  energy (kcal/mol)
3.11          -2.0
3.31          -3.8
3.51          -4.3
3.71          -4.0
3.91          -3.5
4.21          -2.7
4.51          -2.0
5.01          -1.2
5.51          -0.7
6.51          -0.3
7.51          -0.1
9.51          0.0

CSC(=O)C=O and hydrogen bromide, Br, O···Br

distance (Å)  energy (kcal/mol)
2.97          -1.3
3.17          -3.6
3.37          -4.1
3.57          -3.8
3.77          -3.3
4.07          -2.4
4.37          -1.7
4.87          -0.9
5.37          -0.5
6.37          -0.2
7.37          -0.1
9.37          0.0

CCC(=O)NO and furan, c1ccoc1, H···O

distance (Å)  energy (kcal/mol)
1.69          -1.3
1.89          -4.6
2.09          -5.3
2.29          -4.9
2.49          -4.2
2.79          -3.2
3.09          -2.3
3.59          -1.4
4.09          -0.9
5.09          -0.4
6.09          -0.2
8.09          -0.1

C=C[C@@H](F)CS and 2-pyridone, O=c1cccc[nH]1, S···H

distance (Å)  energy (kcal/mol)
2.06          -6.7
2.26          -9.9
2.46          -10.6
2.66          -10.2
2.86          -9.3
3.16          -7.7
3.46          -6.3
3.96          -4.3
4.46          -2.9
5.46          -1.3
6.46          -0.7
8.46          -0.2